Reaction thermochemistry, computed (gas phase, 298.15 K, machine-learned potential, ±0.7 kcal/mol)

reaction: ΔH (kcal/mol)
- NC(=S)CC(F)F + methane, C ⇌ CCC(F)F + NC=S: 6.0
- NC(=S)CC(F)F + chlorine, ClCl ⇌ NC(=S)CC(F)(F)Cl + hydrogen chloride, Cl: -28.5
- NC(=S)CC(F)F + chlorine, ClCl ⇌ NC(=S)C(Cl)C(F)F + hydrogen chloride, Cl: -26.2
- Cc1cccc(S(=O)(=O)NCC(N)=O)c1 + nitric acid, O[N+](=O)[O-] ⇌ Cc1cccc(S(=O)(=O)NCC(N)=O)c1[N+](=O)[O-] + water, O: -24.4
- Cc1cccc(S(=O)(=O)NCC(N)=O)c1 + chlorine, ClCl ⇌ Cc1ccc(Cl)c(S(=O)(=O)NCC(N)=O)c1 + hydrogen chloride, Cl: -26.5
- Cc1cccc(S(=O)(=O)NCC(N)=O)c1 + chlorine, ClCl ⇌ Cc1cccc(S(=O)(=O)NC(Cl)C(N)=O)c1 + hydrogen chloride, Cl: -27.4
- Cc1cccc(S(=O)(=O)NCC(N)=O)c1 + chlorine, ClCl ⇌ Cc1cccc(S(=O)(=O)NCC(N)=O)c1Cl + hydrogen chloride, Cl: -27.0
- C=Cc1cc(C)cc(N)c1 + bromine, BrBr ⇌ Cc1cc(N)cc(C(Br)CBr)c1: -27.0
- C=Cc1cc(C)cc(N)c1 + water, O ⇌ Cc1cc(N)cc(CCO)c1: -7.9
- C=Cc1cc(C)cc(N)c1 + hydrogen chloride, Cl ⇌ Cc1cc(N)cc(C(C)Cl)c1: -14.3
- C=Cc1cc(C)cc(N)c1 + chlorine, ClCl ⇌ C=Cc1cc(N)cc(C)c1Cl + hydrogen chloride, Cl: -29.1